Conformers, computed (gas phase, atoms numbered as in the SMILES, hydrogens last, from a machine-learned potential, ±0.1 kcal/mol):

C=C/C=C/C=C/CC:

conformer: shape, ΔE (kcal/mol)
1: C1-C2-C3-C4 180°; C3-C4-C5-C6 -180°; C5-C6-C7-C8 -118°, 0.00
2: C1-C2-C3-C4 180°; C3-C4-C5-C6 180°; C5-C6-C7-C8 0°, 0.13
3: C1-C2-C3-C4 180°; C3-C4-C5-C6 -29°; C5-C6-C7-C8 120°, 3.13
4: C1-C2-C3-C4 180°; C3-C4-C5-C6 30°; C5-C6-C7-C8 118°, 3.15
5: C1-C2-C3-C4 31°; C3-C4-C5-C6 32°; C5-C6-C7-C8 118°, 6.16

C=C/C=C/C=C\CC:

1: C1-C2-C3-C4 179°; C3-C4-C5-C6 180°; C5-C6-C7-C8 112°, 0.00
2: C1-C2-C3-C4 180°; C3-C4-C5-C6 180°; C5-C6-C7-C8 1°, 3.09
3: C1-C2-C3-C4 28°; C3-C4-C5-C6 -180°; C5-C6-C7-C8 -114°, 3.10
4: C1-C2-C3-C4 -180°; C3-C4-C5-C6 -39°; C5-C6-C7-C8 107°, 3.11
5: C1-C2-C3-C4 27°; C3-C4-C5-C6 179°; C5-C6-C7-C8 -108°, 3.13

C=C/C=C\C=C/CC:

1: C1-C2-C3-C4 -180°; C3-C4-C5-C6 -178°; C5-C6-C7-C8 -111°, 0.00
2: C1-C2-C3-C4 176°; C3-C4-C5-C6 -53°; C5-C6-C7-C8 -128°, 2.18
3: C1-C2-C3-C4 40°; C3-C4-C5-C6 -172°; C5-C6-C7-C8 -110°, 3.11
4: C1-C2-C3-C4 -180°; C3-C4-C5-C6 -180°; C5-C6-C7-C8 0°, 3.31

C=C/C=C\C=C\CC:

1: C1-C2-C3-C4 179°; C3-C4-C5-C6 -180°; C5-C6-C7-C8 118°, 0.00
2: C1-C2-C3-C4 180°; C3-C4-C5-C6 -180°; C5-C6-C7-C8 0°, 0.08
3: C1-C2-C3-C4 -174°; C3-C4-C5-C6 43°; C5-C6-C7-C8 120°, 3.14
4: C1-C2-C3-C4 -174°; C3-C4-C5-C6 42°; C5-C6-C7-C8 -119°, 3.17
5: C1-C2-C3-C4 41°; C3-C4-C5-C6 -176°; C5-C6-C7-C8 -121°, 3.18

C=C/C=C/C=C/CO:

1: C1-C2-C3-C4 -180°; C3-C4-C5-C6 179°; C5-C6-C7-O8 -121°; C6-C7-O8-H18 55°, 0.00
2: C1-C2-C3-C4 180°; C3-C4-C5-C6 179°; C5-C6-C7-O8 -8°; C6-C7-O8-H18 -62°, 0.49
3: C1-C2-C3-C4 180°; C3-C4-C5-C6 -180°; C5-C6-C7-O8 126°; C6-C7-O8-H18 171°, 1.25
4: C1-C2-C3-C4 180°; C3-C4-C5-C6 -180°; C5-C6-C7-O8 113°; C6-C7-O8-H18 60°, 1.47
5: C1-C2-C3-C4 179°; C3-C4-C5-C6 27°; C5-C6-C7-O8 120°; C6-C7-O8-H18 -56°, 3.16

18
C=C/C=C/C=C/CO conformer 1, 0.00 kcal/mol
C -3.0448 2.7473 -0.4993
C -2.0978 1.9058 -0.9345
C -1.3040 1.0629 -0.0649
C -0.3534 0.2211 -0.5133
C 0.4469 -0.6204 0.3504
C 1.3877 -1.4691 -0.0910
C 2.2142 -2.3244 0.8100
O 3.6056 -2.0586 0.6669
H -3.6098 3.3590 -1.1862
H -3.2706 2.8389 0.5548
H -1.8934 1.8355 -1.9971
H -1.4970 1.1265 1.0014
H -0.1647 0.1587 -1.5803
H 0.2561 -0.5531 1.4175
H 1.5945 -1.5414 -1.1538
H 1.8939 -2.1914 1.8473
H 2.1005 -3.3774 0.5562
H 3.7361 -1.1198 0.8157

18
C=C/C=C/C=C/CO conformer 2, 0.49 kcal/mol
C -1.6264 1.9444 3.2026
C -0.9098 1.9075 2.0712
C -0.7079 0.7095 1.2828
C 0.0115 0.6802 0.1450
C 0.2191 -0.5151 -0.6452
C 0.9211 -0.5334 -1.7863
C 1.1602 -1.7524 -2.6223
O 0.7353 -2.9589 -2.0213
H -1.7493 2.8601 3.7606
H -2.1050 1.0545 3.5895
H -0.4423 2.8150 1.7057
H -1.1675 -0.2055 1.6432
H 0.4681 1.5980 -0.2126
H -0.2328 -1.4334 -0.2875
H 1.3578 0.3882 -2.1585
H 0.6030 -1.6752 -3.5570
H 2.2204 -1.8031 -2.8923
H 1.2445 -3.0806 -1.2172

18
C=C/C=C/C=C/CO conformer 3, 1.25 kcal/mol
C -2.7521 1.4851 -2.8019
C -1.5489 1.4258 -2.2156
C -1.2457 0.5697 -1.0882
C -0.0367 0.5093 -0.4982
C 0.2632 -0.3569 0.6215
C 1.4611 -0.4213 1.2182
C 1.7541 -1.2957 2.3867
O 2.8835 -2.1017 2.0642
H -3.5755 0.8786 -2.4483
H -2.9372 2.1348 -3.6439
H -0.7404 2.0431 -2.5913
H -2.0496 -0.0545 -0.7106
H 0.7685 1.1329 -0.8731
H -0.5441 -0.9853 0.9852
H 2.2821 0.1882 0.8570
H 1.9750 -0.6786 3.2637
H 0.8817 -1.9136 2.6158
H 3.1611 -2.5600 2.8586

18
C=C/C=C/C=C/CO conformer 4, 1.47 kcal/mol
C 2.0405 2.4484 2.6783
C 1.7102 1.2737 2.1250
C 0.7176 1.1273 1.0808
C 0.3904 -0.0539 0.5233
C -0.5986 -0.1995 -0.5231
C -0.9317 -1.3709 -1.0832
C -1.9533 -1.5142 -2.1632
O -1.3872 -1.9153 -3.4083
H 2.7881 2.5138 3.4541
H 1.5661 3.3673 2.3608
H 2.2015 0.3675 2.4611
H 0.2203 2.0297 0.7391
H 0.8879 -0.9559 0.8652
H -1.0926 0.7056 -0.8630
H -0.4348 -2.2778 -0.7493
H -2.7291 -2.2236 -1.8594
H -2.4322 -0.5559 -2.3529
H -0.9627 -2.7663 -3.2853

C=C/C=C/C=C\CO:

1: C1-C2-C3-C4 180°; C3-C4-C5-C6 179°; C5-C6-C7-O8 120°; C6-C7-O8-H18 -55°, 0.00
2: C1-C2-C3-C4 -180°; C3-C4-C5-C6 -178°; C5-C6-C7-O8 -60°; C6-C7-O8-H18 -44°, 0.92
3: C1-C2-C3-C4 -180°; C3-C4-C5-C6 180°; C5-C6-C7-O8 135°; C6-C7-O8-H18 173°, 1.12
4: C1-C2-C3-C4 -179°; C3-C4-C5-C6 37°; C5-C6-C7-O8 139°; C6-C7-O8-H18 -61°, 2.64

18
C=C/C=C/C=C\CO conformer 1, 0.00 kcal/mol
C 2.5625 -2.9749 0.1659
C 1.4140 -2.2857 0.1345
C 1.3474 -0.8524 -0.0581
C 0.1962 -0.1534 -0.0983
C 0.1624 1.2832 -0.2863
C -0.9319 2.0610 -0.3616
C -2.3515 1.6090 -0.2488
O -3.0165 2.2472 0.8374
H 2.5746 -4.0446 0.3100
H 3.5148 -2.4749 0.0468
H 0.4721 -2.8090 0.2556
H 2.2893 -0.3263 -0.1782
H -0.7382 -0.6891 0.0179
H 1.1312 1.7628 -0.3749
H -0.7996 3.1284 -0.4913
H -2.4233 0.5240 -0.1611
H -2.9093 1.9043 -1.1365
H -2.4945 2.0905 1.6271

18
C=C/C=C/C=C\CO conformer 2, 0.92 kcal/mol
C 2.3311 0.4443 -3.0218
C 1.2706 0.5051 -2.2052
C 1.2030 -0.1756 -0.9294
C 0.1340 -0.1233 -0.1104
C 0.0905 -0.8162 1.1601
C -0.9594 -0.8233 2.0004
C -2.2486 -0.0912 1.7459
O -2.0816 1.3171 1.5971
H 2.3455 0.9661 -3.9667
H 3.2063 -0.1336 -2.7559
H 0.4043 1.0899 -2.4931
H 2.0725 -0.7533 -0.6306
H -0.7273 0.4679 -0.3967
H 0.9807 -1.3703 1.4369
H -0.8812 -1.3857 2.9219
H -2.7029 -0.4253 0.8133
H -2.9561 -0.3043 2.5495
H -1.4815 1.6118 2.2850

18
C=C/C=C/C=C\CO conformer 3, 1.12 kcal/mol
C -2.3466 1.3617 2.9242
C -1.3429 0.7809 2.2533
C -1.2277 0.7890 0.8100
C -0.2201 0.1956 0.1405
C -0.1239 0.2000 -1.3051
C 0.8473 -0.3611 -2.0433
C 2.0431 -1.0893 -1.5299
O 2.1798 -2.2798 -2.2998
H -2.3956 1.3297 4.0020
H -3.1404 1.8793 2.4022
H -0.5604 0.2676 2.8013
H -2.0049 1.3027 0.2527
H 0.5491 -0.3096 0.7124
H -0.9239 0.7127 -1.8271
H 0.7934 -0.2897 -3.1223
H 2.9311 -0.4597 -1.6517
H 1.9411 -1.3254 -0.4696
H 3.0017 -2.7046 -2.0500

18
C=C/C=C/C=C\CO conformer 4, 2.64 kcal/mol
C -1.4634 1.7605 2.4708
C -0.4574 1.8349 1.5902
C 0.0772 0.6845 0.8878
C 1.0990 0.7602 0.0150
C 1.6763 -0.3584 -0.7227
C 1.0228 -1.4139 -1.2345
C -0.4550 -1.6418 -1.2434
O -0.8818 -2.1833 -2.4878
H -1.8365 2.6382 2.9763
H -1.9325 0.8130 2.7009
H -0.0029 2.7951 1.3737
H -0.3651 -0.2782 1.1186
H 1.5696 1.7271 -0.1332
H 2.7470 -0.3101 -0.8846
H 1.5967 -2.1780 -1.7462
H -0.9916 -0.7188 -1.0130
H -0.7377 -2.3848 -0.4972
H -0.6648 -1.5459 -3.1708